## Effects of one substituent, calculated (isolated molecules, 298.15 K, ±0.5 kcal/mol)

### Addition of methanol to the carbonyl group with CO

substituent      molecule               product                   reaction enthalpy (kcal/mol)
isopropyl        CC(C)CC(=O)CC(=O)O     COC(O)(CC(=O)O)CC(C)C     -9.3
methoxycarbonyl  COC(=O)CC(=O)CC(=O)O   COC(=O)CC(O)(CC(=O)O)OC   -13.2
mercapto         O=C(O)CC(=O)CS         COC(O)(CS)CC(=O)O         -12.6
acetoxy          CC(=O)OCC(=O)CC(=O)O   COC(O)(COC(C)=O)CC(=O)O   -13.1
tert-butyl       CC(C)(C)CC(=O)CC(=O)O  COC(O)(CC(=O)O)CC(C)(C)C  -6.6

### Bond dissociation enthalpy

substituent  molecule             product                       bond dissociation enthalpy (kcal/mol)
isopropyl    CC(C)CC(C)CC(=O)O    CC(C)CC(C)[CH]C(=O)O + [H]    94.1
acetamido    CC(=O)NCC(C)CC(=O)O  CC(=O)NCC(C)[CH]C(=O)O + [H]  95.2
methoxy      COCC(C)CC(=O)O       COCC(C)[CH]C(=O)O + [H]       94.7
formyl       CC(CC=O)CC(=O)O      CC([CH]C(=O)O)CC=O + [H]      95.1
methylthio   CSCC(C)CC(=O)O       CSCC(C)[CH]C(=O)O + [H]       95.1

substituent    molecule                    product                             bond dissociation enthalpy (kcal/mol)
cyano          COC(=O)c1cccc(C#N)c1        COC(=O)c1c[c]cc(C#N)c1 + [H]        113.7
phenyl         COC(=O)c1cccc(-c2ccccc2)c1  COC(=O)c1c[c]cc(-c2ccccc2)c1 + [H]  112.9
amino          COC(=O)c1cccc(N)c1          COC(=O)c1c[c]cc(N)c1 + [H]          112.7
acetamido      COC(=O)c1cccc(NC(C)=O)c1    COC(=O)c1c[c]cc(NC(C)=O)c1 + [H]    112.9
hydroxymethyl  COC(=O)c1cccc(CO)c1         COC(=O)c1c[c]cc(CO)c1 + [H]         112.8